# Electron affinities of radicals, calculated (isolated molecules, 298.15 K, ±1.8 kJ/mol)

{"radical": "NCOC(=O)[CH]Cl", "anion": "NCOC(=O)[CH-]Cl", "electron_affinity_kj_per_mol": 186}